## Calculated bond dissociation enthalpies (gas phase, 298.15 K, some bonds left out, ±0.5 kcal/mol)

### C=CC1COC(C)C1

| bond | radicals formed | bond dissociation enthalpy (kcal/mol) |
| --- | --- | --- |
| C-C | vinyl radical ([CH]=C) + CC1C[CH]CO1 | 98.5 |
| C-C | C=CC1C[CH]OC1 + methyl radical ([CH3]) | 86.1 |
| C-H | [CH]=CC1COC(C)C1 + hydrogen atom ([H]) | 111.3 |
| C-H | C=[C]C1COC(C)C1 + hydrogen atom ([H]) | 108.3 |
| C-H | C=C[C]1COC(C)C1 + hydrogen atom ([H]) | 82.7 |
| C-H | C=CC1[CH]OC(C)C1 + hydrogen atom ([H]) | 93.2 |
| C-H | C=CC1CO[C](C)C1 + hydrogen atom ([H]) | 92.6 |
| C-H | [CH2]C1CC(C=C)CO1 + hydrogen atom ([H]) | 102.5 |
| C-H | C=CC1[CH]C(C)OC1 + hydrogen atom ([H]) | 98.5 |

### C=CC1COC(C2CC2)C1

| bond | radicals formed | bond dissociation enthalpy (kcal/mol) |
| --- | --- | --- |
| C-C | vinyl radical ([CH]=C) + [CH]1COC(C2CC2)C1 | 98.8 |
| C-C | C=CC1C[CH]OC1 + [CH]1CC1 | 94.8 |
| C-H | [CH]=CC1COC(C2CC2)C1 + hydrogen atom ([H]) | 111.3 |
| C-H | C=[C]C1COC(C2CC2)C1 + hydrogen atom ([H]) | 108.4 |
| C-H | C=C[C]1COC(C2CC2)C1 + hydrogen atom ([H]) | 83.3 |
| C-H | C=CC1[CH]OC(C2CC2)C1 + hydrogen atom ([H]) | 93.4 |
| C-H | C=CC1CO[C](C2CC2)C1 + hydrogen atom ([H]) | 91.7 |
| C-H | C=CC1COC([C]2CC2)C1 + hydrogen atom ([H]) | 107.1 |
| C-H | C=CC1COC(C2[CH]C2)C1 + hydrogen atom ([H]) | 109.1 |
| C-H | C=CC1[CH]C(C2CC2)OC1 + hydrogen atom ([H]) | 98.7 |

### C=CC1COC(C=C)C1

| bond | radicals formed | bond dissociation enthalpy (kcal/mol) |
| --- | --- | --- |
| C-C | vinyl radical ([CH]=C) + C=CC1C[CH]CO1 | 98.9 |
| C-C | C=CC1C[CH]OC1 + vinyl radical ([CH]=C) | 95.9 |
| C-H | [CH]=CC1COC(C=C)C1 + hydrogen atom ([H]) | 111.4 |
| C-H | C=[C]C1COC(C=C)C1 + hydrogen atom ([H]) | 108.5 |
| C-H | C=C[C]1COC(C=C)C1 + hydrogen atom ([H]) | 83.2 |
| C-H | C=CC1[CH]OC(C=C)C1 + hydrogen atom ([H]) | 93.6 |
| C-H | C=C[C]1CC(C=C)CO1 + hydrogen atom ([H]) | 78.1 |
| C-H | C=[C]C1CC(C=C)CO1 + hydrogen atom ([H]) | 109.1 |
| C-H | [CH]=CC1CC(C=C)CO1 + hydrogen atom ([H]) | 111.6 |
| C-H | C=CC1[CH]C(C=C)OC1 + hydrogen atom ([H]) | 98.9 |

### C=CC1COC(CN)C1

| bond | radicals formed | bond dissociation enthalpy (kcal/mol) |
| --- | --- | --- |
| C-C | vinyl radical ([CH]=C) + NCC1C[CH]CO1 | 99.0 |
| C-C | C=CC1C[CH]OC1 + [CH2]N | 79.6 |
| C-N | [CH2]C1CC(C=C)CO1 + amino radical ([NH2]) | 87.6 |
| C-H | [CH]=CC1COC(CN)C1 + hydrogen atom ([H]) | 111.3 |
| C-H | C=[C]C1COC(CN)C1 + hydrogen atom ([H]) | 108.3 |
| C-H | C=C[C]1COC(CN)C1 + hydrogen atom ([H]) | 83.2 |
| C-H | C=CC1[CH]OC(CN)C1 + hydrogen atom ([H]) | 93.7 |
| C-H | C=CC1CO[C](CN)C1 + hydrogen atom ([H]) | 93.9 |
| C-H | C=CC1COC([CH]N)C1 + hydrogen atom ([H]) | 92.0 |
| N-H | C=CC1COC(C[NH])C1 + hydrogen atom ([H]) | 101.0 |
| C-H | C=CC1[CH]C(CN)OC1 + hydrogen atom ([H]) | 98.7 |

### C=CC1COC(Cc2ccccc2)C1

| bond | radicals formed | bond dissociation enthalpy (kcal/mol) |
| --- | --- | --- |
| C-C | vinyl radical ([CH]=C) + [CH]1COC(Cc2ccccc2)C1 | 99.6 |
| C-C | C=CC1C[CH]OC1 + benzyl radical ([CH2]c1ccccc1) | 75.1 |
| C-C | [CH2]C1CC(C=C)CO1 + phenyl radical ([c]1ccccc1) | 105.0 |
| C-H | [CH]=CC1COC(Cc2ccccc2)C1 + hydrogen atom ([H]) | 111.7 |
| C-H | C=[C]C1COC(Cc2ccccc2)C1 + hydrogen atom ([H]) | 108.3 |
| C-H | C=C[C]1COC(Cc2ccccc2)C1 + hydrogen atom ([H]) | 83.8 |
| C-H | C=CC1[CH]OC(Cc2ccccc2)C1 + hydrogen atom ([H]) | 93.9 |
| C-H | C=CC1CO[C](Cc2ccccc2)C1 + hydrogen atom ([H]) | 93.2 |
| C-H | C=CC1COC([CH]c2ccccc2)C1 + hydrogen atom ([H]) | 91.0 |
| C-H | C=CC1COC(Cc2[c]cccc2)C1 + hydrogen atom ([H]) | 112.6 |
| C-H | C=CC1COC(Cc2c[c]ccc2)C1 + hydrogen atom ([H]) | 112.4 |
| C-H | C=CC1COC(Cc2cc[c]cc2)C1 + hydrogen atom ([H]) | 112.8 |
| C-H | C=CC1[CH]C(Cc2ccccc2)OC1 + hydrogen atom ([H]) | 98.9 |

### C=CC1COC(F)C1

| bond | radicals formed | bond dissociation enthalpy (kcal/mol) |
| --- | --- | --- |
| C-C | vinyl radical ([CH]=C) + FC1C[CH]CO1 | 99.2 |
| C-F | C=CC1C[CH]OC1 + fluorine atom ([F]) | 117.7 |
| C-H | [CH]=CC1COC(F)C1 + hydrogen atom ([H]) | 111.5 |
| C-H | C=[C]C1COC(F)C1 + hydrogen atom ([H]) | 108.6 |
| C-H | C=C[C]1COC(F)C1 + hydrogen atom ([H]) | 83.8 |
| C-H | C=CC1[CH]OC(F)C1 + hydrogen atom ([H]) | 95.9 |
| C-H | C=CC1CO[C](F)C1 + hydrogen atom ([H]) | 100.4 |
| C-H | C=CC1[CH]C(F)OC1 + hydrogen atom ([H]) | 100.1 |

### C=CC1COC(N=[N+]=[N-])C1

| bond | radicals formed | bond dissociation enthalpy (kcal/mol) |
| --- | --- | --- |
| C-C | vinyl radical ([CH]=C) + [N-]=[N+]=NC1C[CH]CO1 | 99.1 |
| C-N | C=CC1C[CH]OC1 + [N]=[N+]=[N-] | 73.0 |
| C-H | [CH]=CC1COC(N=[N+]=[N-])C1 + hydrogen atom ([H]) | 111.5 |
| C-H | C=[C]C1COC(N=[N+]=[N-])C1 + hydrogen atom ([H]) | 108.6 |
| C-H | C=C[C]1COC(N=[N+]=[N-])C1 + hydrogen atom ([H]) | 83.7 |
| C-H | C=CC1[CH]OC(N=[N+]=[N-])C1 + hydrogen atom ([H]) | 96.2 |
| C-H | C=CC1CO[C](N=[N+]=[N-])C1 + hydrogen atom ([H]) | 91.6 |
| C-H | C=CC1[CH]C(N=[N+]=[N-])OC1 + hydrogen atom ([H]) | 100.3 |

### C=CC1COC(NC(C)=O)C1

| bond | radicals formed | bond dissociation enthalpy (kcal/mol) |
| --- | --- | --- |
| C-C | vinyl radical ([CH]=C) + CC(=O)NC1C[CH]CO1 | 99.5 |
| C-N | C=CC1C[CH]OC1 + CC([NH])=O | 94.6 |
| C-N | C=CC1COC([NH])C1 + acetyl radical (C[C]=O) | 95.6 |
| C-C | C=CC1COC(N[C]=O)C1 + methyl radical ([CH3]) | 88.2 |
| C-H | [CH]=CC1COC(NC(C)=O)C1 + hydrogen atom ([H]) | 111.4 |
| C-H | C=[C]C1COC(NC(C)=O)C1 + hydrogen atom ([H]) | 108.6 |
| C-H | C=C[C]1COC(NC(C)=O)C1 + hydrogen atom ([H]) | 83.9 |
| C-H | C=CC1[CH]OC(NC(C)=O)C1 + hydrogen atom ([H]) | 94.5 |
| C-H | C=CC1CO[C](NC(C)=O)C1 + hydrogen atom ([H]) | 93.0 |
| C-H | [CH2]C(=O)NC1CC(C=C)CO1 + hydrogen atom ([H]) | 98.3 |
| C-H | C=CC1[CH]C(NC(C)=O)OC1 + hydrogen atom ([H]) | 98.9 |